Molecules relaxed and distorted: computed positions (Å); atoms in the order of the SMILES, hydrogens last

**N#CC/C=C/C=C/Oc1ccccc1**

Relaxed:
Positions:
N1 -1.328 3.214 -4.073
C2 -0.539 3.716 -3.395
C3 0.458 4.326 -2.518
C4 0.774 3.488 -1.309
C5 0.203 2.313 -1.020
C6 0.533 1.524 0.148
C7 -0.079 0.362 0.398
O8 0.174 -0.336 1.539
C9 -0.046 -1.693 1.510
C10 -0.366 -2.292 2.724
C11 -0.571 -3.664 2.773
C12 -0.462 -4.435 1.617
C13 -0.136 -3.824 0.415
C14 0.081 -2.450 0.352
H15 1.361 4.504 -3.104
H16 0.089 5.307 -2.215
H17 1.526 3.902 -0.648
H18 -0.550 1.911 -1.690
H19 1.284 1.886 0.839
H20 -0.835 -0.057 -0.256
H21 -0.452 -1.674 3.606
H22 -0.822 -4.130 3.714
H23 -0.628 -5.501 1.658
H24 -0.037 -4.415 -0.484
H25 0.366 -1.982 -0.579

2.535 eV higher:
Positions:
N1 -1.359 3.264 -4.015
C2 -0.545 3.711 -3.376
C3 0.383 4.367 -2.483
C4 0.807 3.474 -1.330
C5 0.210 2.307 -1.097
C6 0.530 1.510 0.191
C7 -0.107 0.368 0.412
O8 0.192 -0.314 1.537
C9 -0.149 -1.710 1.552
C10 -0.449 -2.233 2.667
C11 -0.692 -3.690 2.836
C12 -0.440 -4.451 1.625
C13 -0.167 -3.796 0.494
C14 0.136 -2.452 0.301
H15 1.412 4.520 -3.144
H16 0.057 5.359 -2.224
H17 1.525 3.903 -0.707
H18 -0.495 1.940 -1.743
H19 1.341 1.864 0.878
H20 -0.873 -0.012 -0.243
H21 -0.419 -1.608 3.551
H22 -0.820 -4.123 3.707
H23 -0.588 -5.543 1.723
H24 -0.025 -4.410 -0.459
H25 0.320 -2.039 -0.541

**CC(=[N+]=[N-])[Si](C)(C)C**

3.061 eV higher:
Positions:
C1 -0.638 -0.378 2.333
C2 0.465 -0.188 1.315
N3 1.720 -0.006 1.714
N4 2.788 0.307 1.855
Si5 -0.001 0.194 -0.481
C6 -1.844 -0.267 -0.776
C7 0.459 1.804 -1.128
C8 0.973 -1.061 -1.533
H9 -1.220 -1.535 2.235
H10 -0.073 -0.586 3.305
H11 -1.416 0.265 2.491
H12 -2.029 -1.290 -0.391
H13 -2.123 -0.150 -1.868
H14 -2.464 0.401 -0.160
H15 0.305 1.977 -2.024
H16 -0.159 2.713 -0.561
H17 1.562 2.003 -0.916
H18 2.113 -1.033 -1.408
H19 0.762 -2.231 -1.197
H20 0.883 -0.994 -2.464

Relaxed:
Positions:
C1 -0.586 -0.484 2.362
C2 0.400 -0.135 1.268
N3 1.637 0.029 1.627
N4 2.735 0.181 1.900
Si5 0.016 0.089 -0.538
C6 -1.813 -0.224 -0.728
C7 0.447 1.824 -1.074
C8 1.006 -1.123 -1.555
H9 -1.076 -1.437 2.163
H10 -0.081 -0.562 3.324
H11 -1.364 0.276 2.452
H12 -2.080 -1.236 -0.418
H13 -2.105 -0.110 -1.773
H14 -2.406 0.477 -0.139
H15 0.259 1.961 -2.140
H16 -0.140 2.562 -0.528
H17 1.502 2.038 -0.895
H18 2.075 -0.995 -1.380
H19 0.749 -2.152 -1.305
H20 0.826 -0.977 -2.622

**C=CC[C@H](O)[C@H](O)CCl**

10.132 eV higher:
Positions:
C1 -1.290 1.389 -1.970
C2 -0.863 0.186 -1.540
C3 -1.285 -0.595 -0.443
C4 0.051 -0.892 0.175
O5 -0.310 -1.589 1.577
C6 1.156 -0.219 0.200
O7 2.004 -0.941 1.095
C8 0.374 0.982 1.393
Cl9 2.140 2.192 1.722
H10 -1.896 1.953 -1.262
H11 -1.193 1.797 -3.006
H12 -0.439 -0.287 -2.563
H13 -1.815 -1.395 -0.621
H14 -1.799 0.192 0.239
H15 0.437 -2.001 -0.561
H16 0.292 -2.237 1.796
H17 1.149 0.305 -0.499
H18 2.744 -0.461 1.337
H19 0.242 0.748 2.210
H20 -0.088 1.499 0.738

Relaxed:
Positions:
C1 -1.291 1.323 -2.054
C2 -0.964 0.062 -1.772
C3 -1.243 -0.614 -0.467
C4 0.010 -1.173 0.185
O5 -0.386 -1.798 1.391
C6 1.093 -0.133 0.461
O7 2.128 -0.854 1.108
C8 0.583 1.001 1.327
Cl9 1.935 2.092 1.761
H10 -1.801 1.946 -1.329
H11 -1.069 1.761 -3.015
H12 -0.459 -0.532 -2.527
H13 -1.919 -1.458 -0.620
H14 -1.743 0.070 0.220
H15 0.463 -1.913 -0.487
H16 0.423 -2.070 1.834
H17 1.448 0.276 -0.489
H18 2.774 -0.219 1.431
H19 0.159 0.629 2.254
H20 -0.141 1.607 0.792

**N/N=C/C=C/S**

0.221 eV higher:
Positions:
N1 -0.050 -2.635 0.914
N2 0.190 -1.310 1.100
C3 -0.053 -0.623 0.006
C4 0.236 0.816 -0.020
C5 -0.004 1.574 -1.102
S6 0.258 3.293 -1.216
H7 -0.774 -2.922 0.299
H8 -0.223 -3.011 1.842
H9 -0.441 -1.040 -0.894
H10 0.607 1.227 0.952
H11 -0.400 1.138 -1.971
H12 0.726 3.509 0.007

Relaxed:
Positions:
N1 -0.041 -2.659 0.963
N2 0.181 -1.301 1.064
C3 -0.053 -0.605 0.013
C4 0.219 0.814 0.005
C5 -0.019 1.581 -1.069
S6 0.257 3.297 -1.223
H7 -0.774 -2.905 0.307
H8 -0.240 -3.029 1.879
H9 -0.454 -1.063 -0.896
H10 0.630 1.232 0.915
H11 -0.428 1.147 -1.975
H12 0.722 3.489 0.017